Tautomeric equilibria, calculated (gas phase, 298.15 K, ±0.5 kcal/mol):

| tautomer A | tautomer B | ΔH (A to B) (kcal/mol) | ΔG (A to B) (kcal/mol) | B at equilibrium (%) |
| --- | --- | --- | --- | --- |
| CS(=O)(=O)CNS(=O)(=O)C=CO | CS(=O)(=O)CNS(=O)(=O)CC=O | -7.2 | -6.7 | >99 |